**Computed reaction thermochemistry (isolated molecules, 298.15 K, ±3 kJ/mol)**

| reaction | type | ΔH (kJ/mol) |
| --- | --- | --- |
| NCC(N)(Cl)C(=O)NCC(F)(F)F + Cl (hydrogen chloride) = NCC(N)C(=O)NCC(F)(F)F + ClCl (chlorine) | reverse of the chlorination of a saturated carbon | 141 |
| CC(N)C(=O)NCC(F)(F)F + CN (methylamine) = NCC(N)C(=O)NCC(F)(F)F + C (methane) | reverse of the exchange of groups with methane | -31 |
| NCC(F)(F)F + NCC(N)C(=O)O = NCC(N)C(=O)NCC(F)(F)F + O (water) | reverse of the hydrolysis of the C(=O)-N bond | -26 |
| NC(Cl)C(N)C(=O)NCC(F)(F)F + Cl (hydrogen chloride) = NCC(N)C(=O)NCC(F)(F)F + ClCl (chlorine) | reverse of the chlorination of a saturated carbon | 135 |